**Electron affinities of radicals, calculated (isolated molecules, 298.15 K, machine-learned potential, ±2 kJ/mol)**

radical: anion | electron affinity (kJ/mol)
- COC(=O)[C]1CCCS1: COC(=O)[C-]1CCCS1 | 123